## Bonds broken and formed, calculated (gas phase, 298.15 K, bond dissociation enthalpies in kcal/mol, ±0.6 kcal/mol)

NC(=O)CN=CCCc1ccccc1 + O → NC(=O)CO + N=CCCc1ccccc1; broken C-N in NC(=O)CN=CCCc1ccccc1 75.1, O-H in O 118.6; formed C-O in NC(=O)CO 92.2, N-H in N=CCCc1ccccc1 90.1; ΔH 193.7 - 182.3 = 11.4 kcal/mol